Distorted molecules: calculated positions (pm) and forces (nN, ±0.014); atoms in the order of the SMILES, hydrogens last

CC/C=C/C=C/C=C\C(=O)O

Energy above the relaxed shape: 26 zJ

C1: at (222.5, 353.6, 171.9); force (-0.034, -0.009, -0.022)
C2: at (86.6, 287.9, 195.7); force (-0.021, 0.023, -0.001)
C3: at (88.7, 141.9, 164.3); force (-0.008, 0.008, -0.023)
C4: at (13.9, 83.1, 69.8); force (0.015, 0.036, 0.024)
C5: at (19.6, -58.2, 40.0); force (-0.004, -0.002, -0.012)
C6: at (-55.1, -117.6, -55.4); force (0.143, -0.122, 0.131)
C7: at (-45.1, -259.3, -80.8); force (2.553, -1.934, 2.253)
C8: at (-113.3, -331.7, -172.0); force (0.178, -0.145, 0.126)
C9: at (-213.1, -276.7, -264.7); force (-0.051, 0.130, 0.018)
O10: at (-250.0, -162.0, -274.0); force (0.030, -0.064, -0.003)
O11: at (-263.5, -374.1, -344.0); force (0.034, -0.030, 0.014)
H12: at (252.0, 344.0, 67.5); force (-0.001, 0.004, 0.001)
H13: at (299.5, 306.7, 232.9); force (0.020, -0.012, 0.014)
H14: at (219.5, 459.5, 197.0); force (0.005, 0.007, 0.008)
H15: at (58.3, 302.0, 300.3); force (-0.002, -0.001, -0.016)
H16: at (10.1, 336.8, 135.1); force (0.025, -0.015, 0.020)
H17: at (157.9, 80.7, 221.6); force (0.003, -0.009, 0.002)
H18: at (-55.2, 143.0, 11.4); force (0.002, 0.001, 0.004)
H19: at (88.6, -118.3, 98.6); force (-0.009, -0.004, -0.011)
H20: at (-124.3, -59.6, -114.7); force (-0.004, -0.050, -0.017)
H21: at (32.8, -318.6, -12.6); force (-2.842, 2.166, -2.489)
H22: at (-95.4, -437.8, -180.2); force (-0.020, 0.016, -0.013)
H23: at (-327.7, -330.6, -401.5); force (-0.014, 0.010, -0.007)

CC(C)CC=C=CCc1ccccc1

Energy above the relaxed shape: 25 zJ

C1: at (235.5, -87.4, 354.6); force (-0.018, -0.035, -0.001)
C2: at (205.9, -140.8, 215.1); force (-0.113, 0.192, 0.033)
C3: at (58.6, -176.8, 201.2); force (-1.995, 2.958, 0.587)
C4: at (248.0, -38.0, 109.6); force (0.029, 0.011, -0.041)
C5: at (241.0, -91.3, -30.9); force (0.042, -0.019, 0.049)
C6: at (159.9, -45.4, -122.8); force (-0.075, 0.043, -0.079)
C7: at (76.2, 1.7, -211.7); force (0.060, 0.001, 0.029)
C8: at (-64.9, -49.0, -228.8); force (-0.009, 0.037, -0.017)
C9: at (-166.3, 56.6, -192.5); force (-0.047, 0.019, 0.021)
C10: at (-240.9, 121.9, -290.3); force (0.075, -0.057, 0.001)
C11: at (-332.3, 221.0, -255.8); force (-0.057, 0.042, 0.038)
C12: at (-350.4, 255.7, -122.5); force (0.028, -0.029, -0.002)
C13: at (-276.4, 190.9, -23.9); force (-0.044, 0.042, -0.042)
C14: at (-185.0, 92.5, -58.8); force (0.063, -0.042, -0.005)
H15: at (341.2, -63.7, 366.4); force (0.033, 0.000, 0.001)
H16: at (178.4, 3.7, 373.1); force (-0.009, 0.009, -0.004)
H17: at (208.2, -160.0, 431.2); force (-0.010, 0.003, 0.000)
H18: at (265.5, -231.3, 199.2); force (-0.051, -0.024, -0.003)
H19: at (-9.5, -79.6, 220.2); force (2.331, -3.360, -0.662)
H20: at (29.9, -252.4, 274.3); force (-0.099, 0.132, 0.039)
H21: at (35.9, -214.9, 101.7); force (-0.087, 0.149, 0.019)
H22: at (184.6, 50.5, 118.0); force (-0.003, -0.014, 0.019)
H23: at (350.7, -6.3, 130.2); force (-0.010, -0.016, 0.005)
H24: at (307.1, -173.7, -56.0); force (-0.002, -0.001, 0.000)
H25: at (107.1, 84.0, -275.4); force (-0.013, -0.024, 0.014)
H26: at (-78.7, -137.1, -166.2); force (0.001, -0.020, 0.022)
H27: at (-80.3, -79.5, -332.4); force (-0.002, -0.011, -0.020)
H28: at (-227.3, 94.8, -394.2); force (-0.012, 0.004, -0.007)
H29: at (-389.6, 270.6, -332.9); force (0.009, 0.000, -0.006)
H30: at (-421.5, 332.4, -95.5); force (-0.005, 0.005, -0.001)
H31: at (-290.1, 217.4, 80.0); force (0.002, -0.002, 0.028)
H32: at (-126.9, 42.6, 17.8); force (-0.011, 0.008, -0.013)